Conformers, calculated (gas phase, atoms numbered as in the SMILES, hydrogens last, machine-learned potential, ±0.4 kJ/mol):

CC[C@@](C)(S)[C@@H]1C[C@H](Cl)N[C@@H]([Si](C)(C)COC)C1:

conformer: shape | ΔE (kJ/mol)
1: C1-C2-C3-C4 -49°; C2-C3-S5-H27 53°; C2-C3-C6-C7 69°; N10-C11-Si12-C13 -78°; C11-Si12-C15-O16 65°; C3 on C6 equatorial; Cl9 on C8 equatorial; Si12 on C11 axial | 0.0
2: C1-C2-C3-C4 69°; C2-C3-S5-H27 54°; C2-C3-C6-C7 -57°; N10-C11-Si12-C13 55°; C11-Si12-C15-O16 53° | 5.2
3: C1-C2-C3-C4 -50°; C2-C3-S5-H27 -166°; C2-C3-C6-C7 -170°; N10-C11-Si12-C13 42°; C11-Si12-C15-O16 53°; C3 on C6 equatorial; Cl9 on C8 equatorial; Si12 on C11 axial | 6.2
4: C1-C2-C3-C4 67°; C2-C3-S5-H27 -170°; C2-C3-C6-C7 83°; N10-C11-Si12-C13 59°; C11-Si12-C15-O16 59°; C3 on C6 equatorial; Cl9 on C8 equatorial; Si12 on C11 axial; hydrogen bond N10-H···O16 2.23 Å | 7.7
5: C1-C2-C3-C4 -56°; C2-C3-S5-H27 178°; C2-C3-C6-C7 59°; N10-C11-Si12-C13 -69°; C11-Si12-C15-O16 178° | 13.9

CC[C@@](C)(S)c1cccnc1NC(C)=O:

1: C1-C2-C3-C4 69°; C2-C3-S5-H24 174°; C2-C3-C6-C7 122°; N10-C11-N12-C13 -27°; C11-N12-C13-C14 -10° | 0.0
2: C1-C2-C3-C4 72°; C2-C3-S5-H24 -42°; C2-C3-C6-C7 123°; N10-C11-N12-C13 -29°; C11-N12-C13-C14 -6° | 2.0
3: C1-C2-C3-C4 -64°; C2-C3-S5-H24 165°; C2-C3-C6-C7 118°; N10-C11-N12-C13 -23°; C11-N12-C13-C14 -11° | 4.0
4: C1-C2-C3-C4 54°; C2-C3-S5-H24 71°; C2-C3-C6-C7 -4°; N10-C11-N12-C13 27°; C11-N12-C13-C14 11° | 7.7
5: C1-C2-C3-C4 -57°; C2-C3-S5-H24 -82°; C2-C3-C6-C7 0°; N10-C11-N12-C13 25°; C11-N12-C13-C14 10° | 7.8

CC[C@@](C)(Sc1cc(Cl)c(OC/C=N/O)cc1CN)[C@H](C)N:

1: C1-C2-C3-C4 176°; C2-C3-S5-C6 -61°; C3-S5-C6-C7 83°; C8-C10-O11-C12 -176°; C10-O11-C12-C13 175° | 0.0
2: C1-C2-C3-C4 70°; C2-C3-S5-C6 -170°; C3-S5-C6-C7 83°; C8-C10-O11-C12 178°; C10-O11-C12-C13 -76° | 7.0
3: C1-C2-C3-C4 180°; C2-C3-S5-C6 -66°; C3-S5-C6-C7 83°; C8-C10-O11-C12 -179°; C10-O11-C12-C13 75° | 13.4
4: C1-C2-C3-C4 -180°; C2-C3-S5-C6 -66°; C3-S5-C6-C7 81°; C8-C10-O11-C12 81°; C10-O11-C12-C13 75° | 15.2
5: C1-C2-C3-C4 -49°; C2-C3-S5-C6 79°; C3-S5-C6-C7 88°; C8-C10-O11-C12 -180°; C10-O11-C12-C13 75° | 17.6

CC[C@@](C)(Sc1nc2n[nH]nc2cc1N)C(C)=O:

1: C1-C2-C3-C4 59°; C2-C3-S5-C6 171°; C3-S5-C6-N7 -18°; C13-C14-N15-H29 148°; C2-C3-C16-C17 -73° | 0.0
2: C1-C2-C3-C4 -59°; C2-C3-S5-C6 63°; C3-S5-C6-N7 18°; C13-C14-N15-H29 -149°; C2-C3-C16-C17 -158° | 0.2
3: C1-C2-C3-C4 -56°; C2-C3-S5-C6 162°; C3-S5-C6-N7 8°; C13-C14-N15-H29 -146°; C2-C3-C16-C17 104° | 0.7
4: C1-C2-C3-C4 -178°; C2-C3-S5-C6 169°; C3-S5-C6-N7 6°; C13-C14-N15-H29 -146°; C2-C3-C16-C17 97° | 2.1
5: C1-C2-C3-C4 -57°; C2-C3-S5-C6 69°; C3-S5-C6-N7 8°; C13-C14-N15-H29 -18°; C2-C3-C16-C17 16° | 3.7

CC[C@@](C)(c1c(CO)ncc(OC)c1C#N)S(N)(=O)=O:

1: C1-C2-C3-C4 -66°; C2-C3-C5-C6 31°; C5-C6-C7-O8 169°; C6-C7-O8-H31 11°; C10-C11-O12-C13 2°; hydrogen bond O8-H···N9 1.88 Å | 0.0
2: C1-C2-C3-C4 -64°; C2-C3-C5-C6 28°; C5-C6-C7-O8 169°; C6-C7-O8-H31 14°; C10-C11-O12-C13 0°; hydrogen bond O8-H···N9 1.88 Å | 2.7
3: C1-C2-C3-C4 -62°; C2-C3-C5-C6 24°; C5-C6-C7-O8 77°; C6-C7-O8-H31 -43°; C10-C11-O12-C13 1°; hydrogen bond O8-H···O19 1.83 Å | 6.8
4: C1-C2-C3-C4 -64°; C2-C3-C5-C6 28°; C5-C6-C7-O8 166°; C6-C7-O8-H31 18°; C10-C11-O12-C13 97°; hydrogen bond O8-H···N9 1.90 Å | 10.6

CC[C@@](C)(c1cccc2c1CCCCC2)[C@@H]1CO[C@@H]2CO[C@@]12CO:

1: C1-C2-C3-C4 -56°; C2-C3-C5-C6 16°; C2-C3-C16-C17 52°; O21-C22-C23-O24 -157°; C22-C23-O24-H54 51°; hydrogen bond O24-H···O18 2.07 Å | 0.0
2: C1-C2-C3-C4 -76°; C2-C3-C5-C6 -131°; C2-C3-C16-C17 -90°; O21-C22-C23-O24 44°; C22-C23-O24-H54 -40°; hydrogen bond O24-H···O21 2.06 Å | 4.1
3: C1-C2-C3-C4 -54°; C2-C3-C5-C6 11°; C2-C3-C16-C17 50°; O21-C22-C23-O24 -156°; C22-C23-O24-H54 50°; hydrogen bond O24-H···O18 2.07 Å | 4.2
4: C1-C2-C3-C4 66°; C2-C3-C5-C6 43°; C2-C3-C16-C17 -163°; O21-C22-C23-O24 -156°; C22-C23-O24-H54 49°; hydrogen bond O24-H···O18 2.03 Å | 6.2
5: C1-C2-C3-C4 -141°; C2-C3-C5-C6 117°; C2-C3-C16-C17 65°; O21-C22-C23-O24 -153°; C22-C23-O24-H54 47°; hydrogen bond O24-H···O18 2.02 Å | 8.7